Computed conformers (isolated molecules, atoms numbered as in the SMILES, hydrogens last, ±0.4 kJ/mol)

**C=CS(=O)(=O)CCC**

conformer: shape | ΔE (kJ/mol)
- 1: C1-C2-S3-O4 133°; C2-S3-C6-C7 68°; S3-C6-C7-C8 177° | 0.00
- 2: C1-C2-S3-O4 133°; C2-S3-C6-C7 -177°; S3-C6-C7-C8 -180° | 0.78
- 3: C1-C2-S3-O4 -135°; C2-S3-C6-C7 64°; S3-C6-C7-C8 176° | 1.39
- 4: C1-C2-S3-O4 0°; C2-S3-C6-C7 -68°; S3-C6-C7-C8 -81° | 3.15
- 5: C1-C2-S3-O4 133°; C2-S3-C6-C7 175°; S3-C6-C7-C8 76° | 4.25

**C#C/C(=N/OC(C)C)c1noc(C#N)n1**

- 1: C3-N4-O5-C6 179°; N4-O5-C6-C7 167°; C2-C3-C9-N10 180° | 0.00
- 2: C3-N4-O5-C6 -176°; N4-O5-C6-C7 -167°; C2-C3-C9-N10 58° | 2.49
- 3: C3-N4-O5-C6 180°; N4-O5-C6-C7 -64°; C2-C3-C9-N10 179° | 3.23

**CC(=O)NS(=O)(=O)[C@H]1CCCN[C@H]1[C@H](S)N(C)c1ccns1**

- 1: C1-C2-N4-S5 -172°; C2-N4-S5-O6 -176°; N4-S5-C8-C9 155°; N12-C13-C14-S15 -55°; C13-C14-S15-H37 28°; S5 on C8 axial; C14 on C13 equatorial; hydrogen bond N12-H···O6 2.19 Å | 0.00
- 2: C1-C2-N4-S5 169°; C2-N4-S5-O6 39°; N4-S5-C8-C9 -75°; N12-C13-C14-S15 -50°; C13-C14-S15-H37 105°; S5 on C8 axial; C14 on C13 equatorial | 5.05
- 3: C1-C2-N4-S5 167°; C2-N4-S5-O6 -52°; N4-S5-C8-C9 49°; N12-C13-C14-S15 -60°; C13-C14-S15-H37 43°; S5 on C8 axial; C14 on C13 equatorial; hydrogen bond N12-H···O7 2.29 Å | 7.70
- 4: C1-C2-N4-S5 -158°; C2-N4-S5-O6 154°; N4-S5-C8-C9 55°; N12-C13-C14-S15 -62°; C13-C14-S15-H37 42°; S5 on C8 axial; C14 on C13 equatorial; hydrogen bond N12-H···O7 2.27 Å | 8.62
- 5: C1-C2-N4-S5 -160°; C2-N4-S5-O6 160°; N4-S5-C8-C9 -38°; N12-C13-C14-S15 -64°; C13-C14-S15-H37 47°; S5 on C8 axial; C14 on C13 equatorial; hydrogen bond N12-H···O3 2.01 Å | 12.84

**CC(=O)NS(=O)(=O)[C@H]1CCCN[C@@H]1[C@@H](S)N(C)c1ccns1**

- 1: C1-C2-N4-S5 168°; C2-N4-S5-O6 -176°; N4-S5-C8-C9 67°; N12-C13-C14-S15 56°; C13-C14-S15-H37 -31°; S5 on C8 axial; C14 on C13 axial | 0.00
- 2: C1-C2-N4-S5 163°; C2-N4-S5-O6 -156°; N4-S5-C8-C9 179°; N12-C13-C14-S15 59°; C13-C14-S15-H37 -30°; S5 on C8 axial; C14 on C13 axial | 0.67
- 3: C1-C2-N4-S5 -159°; C2-N4-S5-O6 163°; N4-S5-C8-C9 -57°; N12-C13-C14-S15 42°; C13-C14-S15-H37 169°; S5 on C8 axial; C14 on C13 axial; hydrogen bond N12-H···O3 2.09 Å | 10.77
- 4: C1-C2-N4-S5 7°; C2-N4-S5-O6 -38°; N4-S5-C8-C9 55°; N12-C13-C14-S15 -59°; C13-C14-S15-H37 -146°; S5 on C8 equatorial; C14 on C13 equatorial | 11.99

**CC(=O)[C@]12CCCC[C@H]1[C@H](O)CCC2**

- 1: C1-C2-C4-C5 -42°; C9-C10-O11-H28 -60°; C2 on C4 axial; C14 on C4 equatorial; C10 on C9 axial; C2 on C4 equatorial; C5 on C4 axial; C8 on C9 equatorial; O11 on C10 equatorial | 0.00
- 2: C1-C2-C4-C5 -42°; C9-C10-O11-H28 -175°; C2 on C4 axial; C14 on C4 equatorial; C10 on C9 axial; C2 on C4 equatorial; C5 on C4 axial; C8 on C9 equatorial; O11 on C10 equatorial | 1.27
- 3: C1-C2-C4-C5 161°; C9-C10-O11-H28 -66°; C2 on C4 axial; C14 on C4 equatorial; C10 on C9 axial; C2 on C4 equatorial; C5 on C4 axial; C8 on C9 equatorial; O11 on C10 equatorial | 1.62
- 4: C1-C2-C4-C5 -83°; C9-C10-O11-H28 27°; hydrogen bond O11-H···O3 2.20 Å | 12.23
- 5: C1-C2-C4-C5 72°; C9-C10-O11-H28 -166° | 18.95

**CC(=O)[C@]12CCCC[C@H]1[C@@H](O)CCC2**

- 1: C1-C2-C4-C5 78°; C9-C10-O11-H28 177°; C2 on C4 equatorial; C14 on C4 axial; C10 on C9 equatorial; C2 on C4 axial; C5 on C4 equatorial; C8 on C9 axial; O11 on C10 equatorial | 0.00
- 2: C1-C2-C4-C5 -77°; C9-C10-O11-H28 -169°; C2 on C4 equatorial; C14 on C4 axial; C10 on C9 equatorial; C2 on C4 axial; C5 on C4 equatorial; C8 on C9 axial; O11 on C10 equatorial | 1.64
- 3: C1-C2-C4-C5 79°; C9-C10-O11-H28 76°; C2 on C4 equatorial; C14 on C4 axial; C10 on C9 equatorial; C2 on C4 axial; C5 on C4 equatorial; C8 on C9 axial; O11 on C10 equatorial | 1.87
- 4: C1-C2-C4-C5 -46°; C9-C10-O11-H28 -69°; C2 on C4 axial; C14 on C4 equatorial; C10 on C9 axial; C2 on C4 equatorial; C5 on C4 axial; C8 on C9 equatorial; O11 on C10 axial | 8.56